**Computed bond lengths and angles (gas phase, atoms numbered as in the SMILES, hydrogens last)**

COC(=O)NC(=O)NCF:

| bond | length (Å) |
| --- | --- |
| C1-O2 | 1.434 |
| O2-C3 | 1.336 |
| C3=O4 | 1.210 |
| C3-N5 | 1.369 |
| N5-C6 | 1.403 |
| C6=O7 | 1.209 |
| C6-N8 | 1.360 |
| N8-C9 | 1.413 |
| C9-F10 | 1.388 |

| angle | value (degrees) |
| --- | --- |
| C1-O2-C3 | 114.3 |
| O2-C3-O4 | 124.5 |
| O2-C3-N5 | 109.4 |
| O4-C3-N5 | 126.1 |
| C3-N5-C6 | 128.6 |
| N5-C6-O7 | 119.3 |
| N5-C6-N8 | 115.3 |
| O7-C6-N8 | 125.4 |
| C6-N8-C9 | 120.0 |
| N8-C9-F10 | 111.1 |

Nc1cc2cccc(C=O)c2[nH]1:

| bond | length (Å) |
| --- | --- |
| N1-C2 | 1.389 |
| C2:C3 | 1.370 |
| C3:C4 | 1.435 |
| C4:C5 | 1.397 |
| C5:C6 | 1.393 |
| C6:C7 | 1.395 |
| C7:C8 | 1.396 |
| C8-C9 | 1.457 |
| C9=O10 | 1.220 |
| C8:C11 | 1.395 |
| C11:N12 | 1.367 |
| N12:C2 | 1.376 |
| C11:C4 | 1.413 |

| angle | value (degrees) |
| --- | --- |
| N1-C2-C3 | 131.0 |
| N1-C2-N12 | 119.0 |
| C3-C2-N12 | 109.9 |
| C2-C3-C4 | 106.5 |
| C3-C4-C5 | 134.9 |
| C3-C4-C11 | 106.7 |
| C5-C4-C11 | 118.4 |
| C4-C5-C6 | 119.6 |
| C5-C6-C7 | 121.0 |
| C6-C7-C8 | 120.9 |
| C7-C8-C9 | 121.6 |
| C7-C8-C11 | 117.4 |
| C9-C8-C11 | 121.0 |
| C8-C9-O10 | 123.9 |

O[C@@H](c1cncs1)[C@H]1CC[C@@H]2C[C@@H]2C1:

| bond | length (Å) |
| --- | --- |
| O1-C2 | 1.424 |
| C2-C3 | 1.496 |
| C3:C4 | 1.364 |
| C4:N5 | 1.373 |
| N5:C6 | 1.300 |
| C6:S7 | 1.721 |
| C2-C8 | 1.525 |
| C8-C9 | 1.525 |
| C9-C10 | 1.526 |
| C10-C11 | 1.520 |
| C11-C12 | 1.507 |
| C12-C13 | 1.500 |
| C13-C14 | 1.510 |
| S7:C3 | 1.721 |
| C14-C8 | 1.527 |
| C13-C11 | 1.509 |

| angle | value (degrees) |
| --- | --- |
| O1-C2-C3 | 111.0 |
| O1-C2-C8 | 107.1 |
| C3-C2-C8 | 113.1 |
| C2-C3-C4 | 128.3 |
| C2-C3-S7 | 122.7 |
| C4-C3-S7 | 109.0 |
| C3-C4-N5 | 116.5 |
| C4-N5-C6 | 109.6 |
| N5-C6-S7 | 115.6 |
| C6-S7-C3 | 89.3 |
| C2-C8-C9 | 111.1 |
| C2-C8-C14 | 110.6 |
| C9-C8-C14 | 109.4 |
| C8-C9-C10 | 111.3 |